Conformers, computed (isolated molecules, atoms numbered as in the SMILES, hydrogens last, machine-learned potential, ±0.4 kJ/mol):

C1CC[C@H]2[C@H](C1)CC[C@H]2OCc1nnn[nH]1

conformer	shape	relative energy (kJ/mol)
1	C8-C9-O10-C11 -78°; C9-O10-C11-C12 -178°; O10-C11-C12-N13 179°; C9 on C4 equatorial; C7 on C5 equatorial	0.0
2	C8-C9-O10-C11 -150°; C9-O10-C11-C12 -173°; O10-C11-C12-N13 -176°; C9 on C4 equatorial; C7 on C5 equatorial	2.7
3	C8-C9-O10-C11 -152°; C9-O10-C11-C12 79°; O10-C11-C12-N13 -157°; C9 on C4 equatorial; C7 on C5 equatorial	3.7
4	C8-C9-O10-C11 -65°; C9-O10-C11-C12 103°; O10-C11-C12-N13 -166°; C9 on C4 equatorial; C7 on C5 equatorial	4.2
5	C8-C9-O10-C11 57°; C9-O10-C11-C12 -173°; O10-C11-C12-N13 177°; C9 on C4 equatorial; C7 on C5 equatorial	14.5

C1CC[C@H]2[C@H](C1)CC[C@@H]2OCc1nnn[nH]1

conformer	shape	relative energy (kJ/mol)
1	C8-C9-O10-C11 72°; C9-O10-C11-C12 179°; O10-C11-C12-N13 -179°; C9 on C4 equatorial; C7 on C5 equatorial	0.0
2	C8-C9-O10-C11 73°; C9-O10-C11-C12 -179°; O10-C11-C12-N13 180°; C9 on C4 equatorial; C7 on C5 equatorial	0.1
3	C8-C9-O10-C11 75°; C9-O10-C11-C12 77°; O10-C11-C12-N13 -154°; C9 on C4 equatorial; C7 on C5 equatorial	0.9
4	C8-C9-O10-C11 177°; C9-O10-C11-C12 -170°; O10-C11-C12-N13 -179°; C9 on C4 equatorial; C7 on C5 equatorial	3.1
5	C8-C9-O10-C11 174°; C9-O10-C11-C12 96°; O10-C11-C12-N13 -151°; C9 on C4 equatorial; C7 on C5 equatorial	4.5

C1CC[C@H]2[C@@H](C1)CC[C@@H]2OCc1nnn[nH]1

conformer	shape	relative energy (kJ/mol)
1	C8-C9-O10-C11 167°; C9-O10-C11-C12 -179°; O10-C11-C12-N13 176°; C9 on C4 equatorial; C7 on C5 axial	0.0
2	C8-C9-O10-C11 75°; C9-O10-C11-C12 -179°; O10-C11-C12-N13 -177°; C9 on C4 axial; C7 on C5 equatorial	0.1
3	C8-C9-O10-C11 79°; C9-O10-C11-C12 -178°; O10-C11-C12-N13 -178°; C9 on C4 equatorial; C7 on C5 axial	0.4
4	C8-C9-O10-C11 75°; C9-O10-C11-C12 73°; O10-C11-C12-N13 -147°; C9 on C4 axial; C7 on C5 equatorial	0.6
5	C8-C9-O10-C11 81°; C9-O10-C11-C12 78°; O10-C11-C12-N13 -153°; C9 on C4 equatorial; C7 on C5 axial	2.0

C1CC[C@H]2[C@H](C1)CCC[C@H]1COCS[C@@H]12

conformer	shape	relative energy (kJ/mol)
1	C15 on C4 equatorial; C7 on C5 equatorial; C9 on C10 equatorial; C4 on C15 equatorial	0.0
2	differs in other angles	1.0
3	differs in other angles	9.6
4	differs in other angles	20.3
5	differs in other angles	23.3

C1CC[C@H]2[C@H](C1)CCC[C@@H]1COCS[C@H]12

conformer	shape	relative energy (kJ/mol)
1	differs in other angles	0.0
2	differs in other angles	0.3
3	differs in other angles	5.8
4	differs in other angles	10.0
5	differs in other angles	10.7

C1CC[C@H]2[C@H](C1)CCC[C@@H]1COCS[C@@H]12

conformer	shape	relative energy (kJ/mol)
1	C15 on C4 equatorial; C7 on C5 equatorial; C9 on C10 equatorial; C4 on C15 axial	0.0
2	differs in other angles	0.8
3	differs in other angles	9.5
4	differs in other angles	9.7
5	differs in other angles	19.8